Calculated positions (Å), a relaxed molecule. Atoms in the order of the SMILES, hydrogens last

atom,x (Å),y (Å),z (Å)
C1,-1.886,2.126,0.641
C2,-0.713,1.694,1.099
C3,-0.408,0.254,1.392
C4,0.752,-0.270,0.538
C5,0.402,-0.332,-0.954
C6,1.585,-0.802,-1.753
C7,2.147,-0.123,-2.753
B8,-0.832,-1.292,-1.275
O9,-1.109,-2.415,-0.555
O10,-1.678,-1.057,-2.315
C11,-0.116,0.081,2.868
F12,1.024,0.740,3.213
F13,0.090,-1.236,3.153
H14,-2.704,1.443,0.455
H15,-2.058,3.174,0.439
H16,0.095,2.397,1.273
H17,-1.307,-0.339,1.201
H18,1.622,0.373,0.684
H19,1.047,-1.260,0.896
H20,0.151,0.678,-1.293
H21,1.992,-1.772,-1.483
H22,1.779,0.851,-3.047
H23,2.990,-0.521,-3.298
H24,-0.509,-2.554,0.179
H25,-1.436,-0.278,-2.814
H26,-0.917,0.440,3.510

SMILES: C=C[C@@H](C[C@@H](C=C)B(O)O)C(F)F